## Tautomers, computed (gas phase, 298.15 K, machine-learned potential, ±2 kJ/mol)

tautomer A	tautomer B	ΔH (A to B) (kJ/mol)	ΔG (A to B) (kJ/mol)
C=CN1CCC(C=O)C1	C=CN1CCC(=CO)C1	31.3	32.4
C=CN1CCC(NC(C)=O)C1	C=CN1CCC(NC(=C)O)C1	104.0	107.1
C=CN1CCC(NC(C)=O)C1	C=CN1CCC(N=C(C)O)C1	50.4	57.7
C=CN1CCC(OC(C)=O)C1	C=CN1CCC(OC(=C)O)C1	108.6	111.8
C=CN1CCC([N+](=O)[O-])C1	C=CN1CCC(=[N+]([O-])O)C1	42.9	42.3
CC(=O)C1CCN(C#N)C1	C=C(O)C1CCN(C#N)C1	44.3	47.7
CC(=O)C1CCN(C#N)C1	CC(O)=C1CCN(C#N)C1	37.9	37.4
CC(=O)C1CCN(C(C)(C)C)C1	CC(O)=C1CCN(C(C)(C)C)C1	38.6	39.6
CC(=O)C1CCN(C(C)(C)C)C1	C=C(O)C1CCN(C(C)(C)C)C1	31.0	36.5
CC(=O)C1CCN(C(C)C)C1	CC(O)=C1CCN(C(C)C)C1	38.4	39.6
CC(=O)C1CCN(C(C)C)C1	C=C(O)C1CCN(C(C)C)C1	38.2	43.0
CC(=O)C1CCN(C(F)(F)F)C1	CC(O)=C1CCN(C(F)(F)F)C1	36.8	37.6
CC(=O)C1CCN(C(F)(F)F)C1	C=C(O)C1CCN(C(F)(F)F)C1	41.8	46.1